## Proton affinities of NCc1cnc(-c2ccccc2)nc1 (calculated, isolated molecules, 298.15 K, ±0.03 eV)

ion formed: atom; proton affinity (eV)
NCc1cnc(-c2ccccc2)[nH+]c1: N; 9.800
[NH3+]Cc1cnc(-c2ccccc2)nc1: N; 9.281